# Computed bond dissociation enthalpy by substituent (gas phase, 298.15 K, machine-learned potential, ±2 kJ/mol)

substituent,molecule,product,bond dissociation enthalpy (kJ/mol)
dimethylphosphino,CP(C)CC(=O)Cc1ccc(Cl)cc1,CP(C)[CH]C(=O)Cc1ccc(Cl)cc1 + [H],372
H,CC(=O)Cc1ccc(Cl)cc1,[CH2]C(=O)Cc1ccc(Cl)cc1 + [H],403
trimethylsilyl,C[Si](C)(C)CC(=O)Cc1ccc(Cl)cc1,C[Si](C)(C)[CH]C(=O)Cc1ccc(Cl)cc1 + [H],397
acetoxy,CC(=O)OCC(=O)Cc1ccc(Cl)cc1,CC(=O)O[CH]C(=O)Cc1ccc(Cl)cc1 + [H],374
oxiranyl,O=C(Cc1ccc(Cl)cc1)CC1CO1,O=C([CH]C1CO1)Cc1ccc(Cl)cc1 + [H],382